**Conformers, computed (isolated molecules, atoms numbered as in the SMILES, hydrogens last, ±0.4 kJ/mol)**

COc1ccc(/C=C/C(=O)COC(C)=O)cc1

| conformer | shape | energy above the lowest (kJ/mol) |
| --- | --- | --- |
| 1 | C1-O2-C3-C4 0°; C5-C6-C7-C8 -176°; C7-C8-C9-O10 1°; C8-C9-C11-O12 -179°; C9-C11-O12-C13 74° | 0.0 |
| 2 | C1-O2-C3-C4 180°; C5-C6-C7-C8 -178°; C7-C8-C9-O10 0°; C8-C9-C11-O12 180°; C9-C11-O12-C13 74° | 1.1 |
| 3 | C1-O2-C3-C4 180°; C5-C6-C7-C8 179°; C7-C8-C9-O10 -180°; C8-C9-C11-O12 -179°; C9-C11-O12-C13 -75° | 1.7 |
| 4 | C1-O2-C3-C4 180°; C5-C6-C7-C8 6°; C7-C8-C9-O10 9°; C8-C9-C11-O12 45°; C9-C11-O12-C13 -101° | 4.6 |

COc1ccc(/C=C\C(=O)COC(C)=O)cc1

| conformer | shape | energy above the lowest (kJ/mol) |
| --- | --- | --- |
| 1 | C1-O2-C3-C4 -1°; C5-C6-C7-C8 30°; C7-C8-C9-O10 39°; C8-C9-C11-O12 176°; C9-C11-O12-C13 -69° | 0.0 |
| 2 | C1-O2-C3-C4 -180°; C5-C6-C7-C8 144°; C7-C8-C9-O10 131°; C8-C9-C11-O12 -9°; C9-C11-O12-C13 -67° | 1.0 |
| 3 | C1-O2-C3-C4 -1°; C5-C6-C7-C8 -50°; C7-C8-C9-O10 153°; C8-C9-C11-O12 -152°; C9-C11-O12-C13 66° | 2.9 |
| 4 | C1-O2-C3-C4 -1°; C5-C6-C7-C8 52°; C7-C8-C9-O10 -159°; C8-C9-C11-O12 155°; C9-C11-O12-C13 -67° | 3.0 |